# Bond dissociation enthalpies, calculated (isolated molecules, 298.15 K, from a machine-learned potential, ±1.9 kJ/mol)

## CC(C)CCC(N)=O

bond	radicals formed	bond dissociation enthalpy (kJ/mol)
C-C	[CH3] + C[CH]CCC(N)=O	370
C-C	C[CH]C + [CH2]CC(N)=O	367
C-C	[CH2]C(C)C + [CH2]C(N)=O	360
C-C	[CH2]CC(C)C + N[C]=O	365
C-N	CC(C)CC[C]=O + [NH2]	412
C-H	[CH2]C(C)CCC(N)=O + [H]	424
C-H	C[C](C)CCC(N)=O + [H]	406
C-H	CC(C)[CH]CC(N)=O + [H]	420
C-H	CC(C)C[CH]C(N)=O + [H]	392
N-H	CC(C)CCC([NH])=O + [H]	469

## CC(C)CCC=O

bond	radicals formed	bond dissociation enthalpy (kJ/mol)
C-C	[CH3] + C[CH]CCC=O	368
C-C	C[CH]C + [CH2]CC=O	365
C-C	[CH2]C(C)C + [CH2]C=O	345
C-C	[CH2]CC(C)C + [CH]=O	350
C-H	[CH2]C(C)CCC=O + [H]	424
C-H	C[C](C)CCC=O + [H]	406
C-H	CC(C)[CH]CC=O + [H]	416
C-H	CC(C)C[CH]C=O + [H]	376
C-H	CC(C)CC[C]=O + [H]	373

## CC(C)CCCO

bond	radicals formed	bond dissociation enthalpy (kJ/mol)
C-C	[CH3] + C[CH]CCCO	367
C-C	C[CH]C + [CH2]CCO	364
C-C	[CH2]C(C)C + [CH2]CO	372
C-C	[CH2]CC(C)C + [CH2]O	360
C-O	[CH2]CCC(C)C + [OH]	393
C-H	[CH2]C(C)CCCO + [H]	425
C-H	C[C](C)CCCO + [H]	404
C-H	CC(C)[CH]CCO + [H]	413
C-H	CC(C)C[CH]CO + [H]	414
C-H	CC(C)CC[CH]O + [H]	397
O-H	CC(C)CCC[O] + [H]	436

## CC(C)CCF

bond	radicals formed	bond dissociation enthalpy (kJ/mol)
C-C	[CH3] + C[CH]CCF	367
C-C	C[CH]C + [CH2]CF	367
C-C	[CH2]C(C)C + [CH2]F	382
C-F	[CH2]CC(C)C + [F]	471
C-H	[CH2]C(C)CCF + [H]	423
C-H	C[C](C)CCF + [H]	403
C-H	CC(C)[CH]CF + [H]	416
C-H	CC(C)C[CH]F + [H]	412

## CC(C)CCN(C)C

bond	radicals formed	bond dissociation enthalpy (kJ/mol)
C-C	[CH3] + C[CH]CCN(C)C	369
C-C	C[CH]C + [CH2]CN(C)C	365
C-C	[CH2]C(C)C + [CH2]N(C)C	339
C-N	[CH2]CC(C)C + C[N]C	332
C-N	C[N]CCC(C)C + [CH3]	327
C-H	[CH2]C(C)CCN(C)C + [H]	426
C-H	C[C](C)CCN(C)C + [H]	404
C-H	CC(C)[CH]CN(C)C + [H]	413
C-H	CC(C)C[CH]N(C)C + [H]	384
C-H	[CH2]N(C)CCC(C)C + [H]	386

## CC(C)CCOS(C)(=O)=O

bond	radicals formed	bond dissociation enthalpy (kJ/mol)
C-C	[CH3] + C[CH]CCOS(C)(=O)=O	372
C-C	C[CH]C + [CH2]COS(C)(=O)=O	373
C-C	[CH2]C(C)C + [CH2]OS(C)(=O)=O	381
C-O	[CH2]CC(C)C + CS([O])(=O)=O	372
O-S	CC(C)CC[O] + C[S](=O)=O	343
C-S	CC(C)CCO[S](=O)=O + [CH3]	328
C-H	[CH2]C(C)CCOS(C)(=O)=O + [H]	425
C-H	C[C](C)CCOS(C)(=O)=O + [H]	405
C-H	CC(C)[CH]COS(C)(=O)=O + [H]	418
C-H	CC(C)C[CH]OS(C)(=O)=O + [H]	416
C-H	[CH2]S(=O)(=O)OCCC(C)C + [H]	440

## CC(C)CC[N+](=O)[O-]

bond	radicals formed	bond dissociation enthalpy (kJ/mol)
C-C	[CH3] + C[CH]CC[N+](=O)[O-]	371
C-C	C[CH]C + [CH2]C[N+](=O)[O-]	375
C-C	[CH2]C(C)C + [CH2][N+](=O)[O-]	381
C-H	[CH2]C(C)CC[N+](=O)[O-] + [H]	426
C-H	C[C](C)CC[N+](=O)[O-] + [H]	404
C-H	CC(C)[CH]C[N+](=O)[O-] + [H]	418
C-H	CC(C)C[CH][N+](=O)[O-] + [H]	404
C-N	[CH2]CC(C)C + O=[N+][O-]	262

## CC(C)CCc1ccc(C#N)cc1

bond	radicals formed	bond dissociation enthalpy (kJ/mol)
C-C	[CH3] + C[CH]CCc1ccc(C#N)cc1	370
C-C	C[CH]C + [CH2]Cc1ccc(C#N)cc1	369
C-C	[CH2]C(C)C + [CH2]c1ccc(C#N)cc1	322
C-C	[CH2]CC(C)C + N#Cc1cc[c]cc1	435
C-C	CC(C)CCc1cc[c]cc1 + [C]#N	563
C-H	[CH2]C(C)CCc1ccc(C#N)cc1 + [H]	426
C-H	C[C](C)CCc1ccc(C#N)cc1 + [H]	403
C-H	CC(C)[CH]Cc1ccc(C#N)cc1 + [H]	416
C-H	CC(C)C[CH]c1ccc(C#N)cc1 + [H]	362
C-H	CC(C)CCc1[c]cc(C#N)cc1 + [H]	473
C-H	CC(C)CCc1c[c]c(C#N)cc1 + [H]	478